## Vibrations of CS(=O)(=O)[C@H]1CCCCCNC1, C8H17NO2S (computed, isolated molecules, harmonic)

Vibrational wavenumbers, cm⁻¹: 18, 52, 139, 142, 162, 181, 224, 253, 272, 292, 315, 331, 381, 414, 448, 460, 509, 527, 593, 668, 722, 749, 783, 839, 859, 876, 903, 954, 966, 972, 990, 1018, 1043, 1071, 1110, 1132, 1152, 1162, 1186, 1201, 1235, 1262, 1278, 1299, 1310, 1324, 1348, 1354, 1360, 1381, 1388, 1393, 1401, 1405, 1419, 1452, 1463, 1481, 1484, 1491, 1496, 1504, 1512, 1521, 2961, 3017, 3027, 3032, 3034, 3054, 3056, 3058, 3070, 3073, 3074, 3078, 3096, 3111, 3172, 3188, 3555
Zero-point energy: 672 kJ/mol
Entropy at 298.15 K (vibrations below 60 cm^-1 counted as 60): 459.3 J/(mol K)
Rotational constants (GHz): 1.567, 0.531, 0.461